Bond dissociation enthalpy by substituent (computed, gas phase, 298.15 K, machine-learned potential, ±0.02 eV)

| substituent | molecule | product | bond dissociation enthalpy (eV) |
| --- | --- | --- | --- |
| H | NC(=O)c1cccnc1 | NC(=O)c1[c]nccc1 + [H] | 4.536 |
| aminomethyl | NCc1cncc(C(N)=O)c1 | NCc1cn[c]c(C(N)=O)c1 + [H] | 4.542 |
| benzyl | NC(=O)c1cncc(Cc2ccccc2)c1 | NC(=O)c1[c]ncc(Cc2ccccc2)c1 + [H] | 4.543 |
| cyclopropyl | NC(=O)c1cncc(C2CC2)c1 | NC(=O)c1[c]ncc(C2CC2)c1 + [H] | 4.550 |
| carbamoyl | NC(=O)c1cncc(C(N)=O)c1 | NC(=O)c1[c]ncc(C(N)=O)c1 + [H] | 4.551 |
| methoxycarbonyl | COC(=O)c1cncc(C(N)=O)c1 | COC(=O)c1cn[c]c(C(N)=O)c1 + [H] | 4.554 |
| phenyl | NC(=O)c1cncc(-c2ccccc2)c1 | NC(=O)c1[c]ncc(-c2ccccc2)c1 + [H] | 4.554 |
| carboxy | NC(=O)c1cncc(C(=O)O)c1 | NC(=O)c1[c]ncc(C(=O)O)c1 + [H] | 4.559 |
| ethynyl | C#Cc1cncc(C(N)=O)c1 | C#Cc1cn[c]c(C(N)=O)c1 + [H] | 4.560 |
| trifluoromethyl | NC(=O)c1cncc(C(F)(F)F)c1 | NC(=O)c1[c]ncc(C(F)(F)F)c1 + [H] | 4.561 |
| formyl | NC(=O)c1cncc(C=O)c1 | NC(=O)c1[c]ncc(C=O)c1 + [H] | 4.566 |
| cyano | N#Cc1cncc(C(N)=O)c1 | N#Cc1cn[c]c(C(N)=O)c1 + [H] | 4.574 |
| methylsulfonyl | CS(=O)(=O)c1cncc(C(N)=O)c1 | CS(=O)(=O)c1cn[c]c(C(N)=O)c1 + [H] | 4.575 |
| bromo | NC(=O)c1cncc(Br)c1 | NC(=O)c1[c]ncc(Br)c1 + [H] | 4.577 |
| dimethylamino | CN(C)c1cncc(C(N)=O)c1 | CN(C)c1cn[c]c(C(N)=O)c1 + [H] | 4.583 |
| acetamido | CC(=O)Nc1cncc(C(N)=O)c1 | CC(=O)Nc1cn[c]c(C(N)=O)c1 + [H] | 4.583 |
| nitro | NC(=O)c1cncc([N+](=O)[O-])c1 | NC(=O)c1[c]ncc([N+](=O)[O-])c1 + [H] | 4.587 |
| amino | NC(=O)c1cncc(N)c1 | NC(=O)c1[c]ncc(N)c1 + [H] | 4.588 |
| hydroxy | NC(=O)c1cncc(O)c1 | NC(=O)c1[c]ncc(O)c1 + [H] | 4.592 |
| methoxy | COc1cncc(C(N)=O)c1 | COc1cn[c]c(C(N)=O)c1 + [H] | 4.598 |

| substituent | molecule | product | bond dissociation enthalpy (eV) |
| --- | --- | --- | --- |
| acetoxy | CC(=O)OC1CC(=O)NC1=O | CC(=O)OC1CC(=O)[N]C1=O + [H] | 5.296 |
| cyclopropyl | O=C1CC(C2CC2)C(=O)N1 | O=C1CC(C2CC2)C(=O)[N]1 + [H] | 5.303 |
| cyclobutyl | O=C1CC(C2CCC2)C(=O)N1 | O=C1CC(C2CCC2)C(=O)[N]1 + [H] | 5.303 |
| 4-chlorophenyl | O=C1CC(c2ccc(Cl)cc2)C(=O)N1 | O=C1CC(c2ccc(Cl)cc2)C(=O)[N]1 + [H] | 5.305 |
| hydroxymethyl | O=C1CC(CO)C(=O)N1 | O=C1CC(CO)C(=O)[N]1 + [H] | 5.308 |
| tert-butyl | CC(C)(C)C1CC(=O)NC1=O | CC(C)(C)C1CC(=O)[N]C1=O + [H] | 5.308 |
| ethyl | CCC1CC(=O)NC1=O | CCC1CC(=O)[N]C1=O + [H] | 5.311 |
| 2-hydroxyethyl | O=C1CC(CCO)C(=O)N1 | O=C1CC(CCO)C(=O)[N]1 + [H] | 5.311 |
| methyl | CC1CC(=O)NC1=O | CC1CC(=O)[N]C1=O + [H] | 5.311 |
| 4-(trifluoromethyl)phenyl | O=C1CC(c2ccc(C(F)(F)F)cc2)C(=O)N1 | O=C1CC(c2ccc(C(F)(F)F)cc2)C(=O)[N]1 + [H] | 5.318 |
| 2-thienyl | O=C1CC(c2cccs2)C(=O)N1 | O=C1CC(c2cccs2)C(=O)[N]1 + [H] | 5.325 |
| isopropenyl | C=C(C)C1CC(=O)NC1=O | C=C(C)C1CC(=O)[N]C1=O + [H] | 5.334 |
| bromo | O=C1CC(Br)C(=O)N1 | O=C1CC(Br)C(=O)[N]1 + [H] | 5.338 |
| dihydroxyboryl | O=C1CC(B(O)O)C(=O)N1 | O=C1CC(B(O)O)C(=O)[N]1 + [H] | 5.338 |
| silyl | O=C1CC([SiH3])C(=O)N1 | O=C1CC([SiH3])C(=O)[N]1 + [H] | 5.340 |
| cyanomethyl | N#CCC1CC(=O)NC1=O | N#CCC1CC(=O)[N]C1=O + [H] | 5.341 |
| H | O=C1CCC(=O)N1 | O=C1CCC(=O)[N]1 + [H] | 5.342 |
| propargyl | C#CCC1CC(=O)NC1=O | C#CCC1CC(=O)[N]C1=O + [H] | 5.342 |
| chloro | O=C1CC(Cl)C(=O)N1 | O=C1CC(Cl)C(=O)[N]1 + [H] | 5.342 |
| difluoromethyl | O=C1CC(C(F)F)C(=O)N1 | O=C1CC(C(F)F)C(=O)[N]1 + [H] | 5.354 |

| substituent | molecule | product | bond dissociation enthalpy (eV) |
| --- | --- | --- | --- |
| acetyl | CC(=O)CC(O)C(C)=O | [CH2]C(C)=O + CC(=O)[CH]O | 2.914 |
| isopropenyl | C=C(C)C(O)CC(C)=O | C=C(C)[CH]O + [CH2]C(C)=O | 2.996 |
| ethynyl | C#CC(O)CC(C)=O | C#C[CH]O + [CH2]C(C)=O | 3.063 |
| carboxy | CC(=O)CC(O)C(=O)O | [CH2]C(C)=O + O=C(O)[CH]O | 3.094 |
| 4-chlorophenyl | CC(=O)CC(O)c1ccc(Cl)cc1 | [CH2]C(C)=O + O[CH]c1ccc(Cl)cc1 | 3.101 |
| phenyl | CC(=O)CC(O)c1ccccc1 | [CH2]C(C)=O + O[CH]c1ccccc1 | 3.113 |
| 4-methoxyphenyl | COc1ccc(C(O)CC(C)=O)cc1 | COc1ccc([CH]O)cc1 + [CH2]C(C)=O | 3.134 |
| dihydroxyboryl | CC(=O)CC(O)B(O)O | [CH2]C(C)=O + O[CH]B(O)O | 3.232 |
| silyl | CC(=O)CC(O)[SiH3] | [CH2]C(C)=O + O[CH][SiH3] | 3.347 |
| trimethylsilyl | CC(=O)CC(O)[Si](C)(C)C | [CH2]C(C)=O + C[Si](C)(C)[CH]O | 3.377 |
| dimethylphosphino | CC(=O)CC(O)P(C)C | [CH2]C(C)=O + CP(C)[CH]O | 3.446 |
| mercapto | CC(=O)CC(O)S | [CH2]C(C)=O + O[CH]S | 3.447 |
| aminomethyl | CC(=O)CC(O)CN | [CH2]C(C)=O + NC[CH]O | 3.511 |
| chloromethyl | CC(=O)CC(O)CCl | [CH2]C(C)=O + O[CH]CCl | 3.551 |
| carboxymethyl | CC(=O)CC(O)CC(=O)O | [CH2]C(C)=O + O=C(O)C[CH]O | 3.556 |
| 2-hydroxyethyl | CC(=O)CC(O)CCO | [CH2]C(C)=O + O[CH]CCO | 3.592 |
| ethyl | CCC(O)CC(C)=O | CC[CH]O + [CH2]C(C)=O | 3.641 |
| phenoxy | CC(=O)CC(O)Oc1ccccc1 | [CH2]C(C)=O + O[CH]Oc1ccccc1 | 3.723 |
| hydroxy | CC(=O)CC(O)O | [CH2]C(C)=O + O[CH]O | 3.795 |
| fluoro | CC(=O)CC(O)F | [CH2]C(C)=O + O[CH]F | 3.810 |